**Computed isomers (gas phase, 298.15 K)**

C14H16BrNO2 (±0.8 kcal/mol)

isomer	ΔH relative to the lowest isomer listed (kcal/mol)
C#C[C@]1(Oc2ccc(O)c(C)c2)CCNC[C@H]1Br	9.8
CCOc1ccccc1N(C)Cc1coc(Br)c1	0.0

C14H11F2NO2 (±0.8 kcal/mol)

isomer	ΔH relative to the lowest isomer listed (kcal/mol)
O=C(Oc1ncccc1CC(F)F)c1ccccc1	0.0
O=C(c1cccc(OCc2ccccn2)c1)C(F)F	26.5

C14H23N5O2S (±0.3 kcal/mol)

isomer	ΔH relative to the lowest isomer listed (kcal/mol)
O=C(N[C@H]1NCC[C@H]2O[C@H]3CSCC[C@@H]3[C@H]12)N1[C@H]2NCN[C@H]21	11.4
O=C(N[C@H]1NCC[C@@H]2O[C@H]3CSCC[C@H]3[C@H]12)N1[C@H]2NCN[C@H]21	0.0

C11H15N3O6S3 (±0.3 kcal/mol)

isomer	ΔH relative to the lowest isomer listed (kcal/mol)
CN(c1cnsc1C(=O)O[C@H]1COCS1)[C@@H](C(N)=O)S(C)(=O)=O	0.0
CN(c1cnsc1C(=O)O[C@H]1COCS1)[C@H](C(N)=O)S(C)(=O)=O	1.9

C15H22N2Si (±0.3 kcal/mol)

isomer	ΔH relative to the lowest isomer listed (kcal/mol)
C[Si](C)(C)[C@H]1[C@H]2CC[C@H](C#Cc3cc[nH]n3)C[C@@H]21	0.8
C[Si](C)(C)[C@H]1[C@@H]2CC[C@H](C#Cc3cc[nH]n3)C[C@H]21	0.7
C[Si](C)(C)[C@H]1[C@H]2CC[C@@H](C#Cc3cc[nH]n3)C[C@@H]21	0.7
C[Si](C)(C)[C@H]1[C@@H]2CC[C@@H](C#Cc3cc[nH]n3)C[C@H]21	0.0

C13H21F3O2 (±0.3 kcal/mol)

isomer	ΔH relative to the lowest isomer listed (kcal/mol)
FC(F)(F)O[C@H]1CCCC[C@H]2CCOCCC[C@H]21	1.9
FC(F)(F)O[C@H]1CCCC[C@H]2CCOCCC[C@@H]21	0.0
FC(F)(F)O[C@H]1CCCC[C@@H]2CCOCCC[C@@H]21	3.5
FC(F)(F)O[C@H]1CCCC[C@@H]2CCOCCC[C@H]21	2.7

C6H10O2 (±0.18 kcal/mol)

isomer	ΔH relative to the lowest isomer listed (kcal/mol)
CC(=O)CC/C=C/O	4.0
CC(=O)CC/C=C\O	0.0

C5H7NO4 (±0.2 kcal/mol)

isomer	ΔH relative to the lowest isomer listed (kcal/mol)
CO/C=N/C(=O)CC(=O)O	0.0
CO/C=N\C(=O)CC(=O)O	4.7